Calculated deprotonation enthalpies (isolated molecules, 298.15 K, from a machine-learned potential, ±0.5 kcal/mol)

C=CN1CCC(O)CC1=O

ion formed	atom	deprotonation enthalpy (kcal/mol)
C=CN1CCC(O)[CH-]C1=O	C	357.1
C=CN1CCC([O-])CC1=O	O	361.9

NC(=O)CO[SiH2]O

ion formed	atom	deprotonation enthalpy (kcal/mol)
NC(=O)CO[SiH2][O-]	O	337.1
[NH-]C(=O)CO[SiH2]O	N	342.6
NC(=O)[CH-]O[SiH2]O	C	359.1

CC(=O)OC1CCCCC1S

ion formed	atom	deprotonation enthalpy (kcal/mol)
CC(=O)OC1CCCCC1[S-]	S	346.7
[CH2-]C(=O)OC1CCCCC1S	C	366.0

CS(=O)(=O)N1C=CC=CC1

ion formed	atom	deprotonation enthalpy (kcal/mol)
[CH2-]S(=O)(=O)N1C=CC=CC1	C	359.3